## Geometry and vibrations (calculated, isolated molecules, Å, at the energy minimum)

### C[C@@]12CN(C#N)CS[C@]1(B(O)O)[C@@H](OC(F)(F)F)[C@@H]2O, C9H12BF3N2O4S

32
C[C@@]12CN(C#N)CS[C@]1(B(O)O)[C@@H](OC(F)(F)F)[C@@H]2O
H -0.5430 1.4871 2.5184
H -1.1774 1.6030 -1.1264
B 1.4685 -0.5675 1.4694
H -0.0862 -1.9602 -0.9539
C 0.6899 0.2265 0.3303
C -0.5793 2.1864 1.6817
C -1.6352 1.0539 -0.3067
O 2.6302 -1.2416 1.2837
F 1.6046 -1.5391 -3.3904
H 1.4899 -0.9614 3.3626
O 2.2183 -0.7511 -1.4027
F 2.7222 0.2893 -3.3025
O 0.9315 -0.5174 2.7196
O -1.1530 -0.8114 -2.3175
S 0.9184 2.0048 0.7145
C -0.8161 -0.1821 0.0544
F 3.6712 -1.5693 -2.7713
C -2.9205 1.9264 1.5173
N -1.7684 1.9622 0.8419
H -0.9517 -1.9226 1.3334
N -3.9197 1.9318 2.1132
C -0.3130 -0.9189 -1.2035
C 2.5489 -0.8829 -2.6972
H 2.9207 -1.2432 0.3683
H -1.7705 -0.5090 1.9817
H -0.5938 3.2055 2.0618
C 0.9673 -0.0852 -1.1496
H -0.7965 -1.3473 -3.0295
H 0.9026 0.8058 -1.7726
C -1.5423 -1.0484 1.0643
H -2.6354 0.7645 -0.6204
H -2.4825 -1.3887 0.6277

Vibrational wavenumbers, cm⁻¹: 26, 35, 39, 64, 77, 104, 112, 156, 164, 180, 193, 215, 219, 233, 260, 274, 289, 299, 305, 330, 362, 384, 399, 445, 463, 492, 521, 522, 533, 547, 585, 621, 628, 647, 656, 667, 676, 745, 799, 818, 839, 861, 900, 927, 949, 970, 1004, 1024, 1043, 1065, 1094, 1108, 1127, 1158, 1172, 1176, 1188, 1197, 1230, 1248, 1258, 1270, 1289, 1307, 1322, 1337, 1368, 1387, 1391, 1409, 1428, 1440, 1453, 1491, 1495, 1502, 1508, 2268, 3029, 3040, 3050, 3084, 3100, 3116, 3120, 3133, 3138, 3834, 3840, 3846
Zero-point energy: 6.299 eV
Entropy at 298.15 K (vibrations below 60 cm^-1 counted as 60): 596.6 J/(mol K)
Rotational constants (GHz): 0.557, 0.216, 0.193

### C[C@@]12CN(C#N)CS[C@]1(B(O)O)[C@@H](OC(F)(F)F)[C@H]2O, C9H12BF3N2O4S

32
C[C@@]12CN(C#N)CS[C@]1(B(O)O)[C@@H](OC(F)(F)F)[C@H]2O
H 2.2975 0.2442 0.1502
F 3.1562 -2.1869 0.6477
H 0.7889 0.3862 2.9907
O -1.6911 1.8720 1.7117
F 2.5890 -2.4549 2.7130
H 0.9970 -0.5311 -1.7665
O 0.0321 0.9756 3.0283
H -0.7129 3.2795 -2.1372
C 0.1151 0.7076 0.4361
O 0.6464 -2.3635 -0.8680
H 1.4319 -2.6635 -1.3291
C -1.6791 0.1202 -1.4645
N 0.2148 0.7512 -4.2430
C -0.7025 -0.3539 -0.3964
C -1.4657 -1.2946 0.5319
C -0.8932 2.4303 -1.4835
H -1.7273 2.6434 -0.8183
N -1.2386 1.2613 -2.2703
H -2.2967 -0.7618 0.9948
F 3.5758 -0.6501 2.0804
H -2.0113 2.1472 2.5742
B -0.5124 1.1916 1.8057
C 1.3402 -0.2323 0.3508
O 1.4586 -1.0417 1.5366
C 0.6431 -0.9677 -0.8310
H -0.8296 -1.7040 1.3121
H -2.6082 0.4273 -0.9813
C 2.6755 -1.5776 1.7325
H -1.9073 -0.7054 -2.1383
C -0.4407 0.9887 -3.3130
H -1.8623 -2.1331 -0.0394
S 0.6171 2.1957 -0.5170

Vibrational wavenumbers, cm⁻¹: 38, 45, 54, 64, 82, 88, 105, 122, 171, 173, 193, 208, 224, 246, 251, 261, 270, 282, 326, 347, 373, 389, 411, 445, 451, 485, 531, 536, 564, 589, 604, 618, 626, 634, 659, 665, 719, 728, 758, 790, 818, 848, 897, 921, 951, 953, 990, 1000, 1022, 1049, 1088, 1101, 1132, 1135, 1164, 1182, 1200, 1206, 1248, 1258, 1268, 1288, 1300, 1309, 1311, 1329, 1383, 1398, 1404, 1409, 1418, 1438, 1450, 1469, 1485, 1506, 1513, 2272, 3045, 3051, 3070, 3082, 3104, 3109, 3120, 3150, 3153, 3845, 3846, 3848
Zero-point energy: 6.302 eV
Entropy at 298.15 K (vibrations below 60 cm^-1 counted as 60): 599.0 J/(mol K)
Rotational constants (GHz): 0.485, 0.253, 0.213